Reaction enthalpies from bond strengths, computed (isolated molecules, 298.15 K, bond dissociation enthalpies in kJ/mol, ±3 kJ/mol)

NC(=O)c1cccc(CO)c1C(=O)O + Cl (hydrogen chloride) -> NC(=O)Cl + O=C(O)c1ccccc1CO; broken C-C in NC(=O)c1cccc(CO)c1C(=O)O 407.1, Cl-H in Cl (hydrogen chloride) 431.1; formed C-Cl in NC(=O)Cl 353.2, C-H in O=C(O)c1ccccc1CO 474.4; ΔH 838.2 - 827.6 = 10.6 kJ/mol